## Calculated conformers (gas phase, atoms numbered as in the SMILES, hydrogens last, from a machine-learned potential, ±0.4 kJ/mol)

### CC(=O)NC/C=C/Cl

| conformer | shape | energy above the lowest (kJ/mol) |
| --- | --- | --- |
| 1 | C1-C2-N4-C5 -175°; C2-N4-C5-C6 88°; N4-C5-C6-C7 120° | 0.00 |
| 2 | C1-C2-N4-C5 176°; C2-N4-C5-C6 -100°; N4-C5-C6-C7 -119° | 0.13 |
| 3 | C1-C2-N4-C5 -173°; C2-N4-C5-C6 81°; N4-C5-C6-C7 119° | 0.20 |
| 4 | C1-C2-N4-C5 175°; C2-N4-C5-C6 -81°; N4-C5-C6-C7 102° | 0.83 |

### CC(=O)NC/C=C\Cl

| conformer | shape | energy above the lowest (kJ/mol) |
| --- | --- | --- |
| 1 | C1-C2-N4-C5 176°; C2-N4-C5-C6 -77°; N4-C5-C6-C7 -118° | 0.00 |
| 2 | C1-C2-N4-C5 -175°; C2-N4-C5-C6 76°; N4-C5-C6-C7 114° | 0.05 |
| 3 | C1-C2-N4-C5 -178°; C2-N4-C5-C6 80°; N4-C5-C6-C7 -138° | 8.06 |
| 4 | C1-C2-N4-C5 -12°; C2-N4-C5-C6 -77°; N4-C5-C6-C7 130° | 11.25 |
| 5 | C1-C2-N4-C5 -13°; C2-N4-C5-C6 -88°; N4-C5-C6-C7 -121° | 14.20 |

### CC(=O)NC/C=C/O

| conformer | shape | energy above the lowest (kJ/mol) |
| --- | --- | --- |
| 1 | C1-C2-N4-C5 174°; C2-N4-C5-C6 -79°; N4-C5-C6-C7 -116°; C6-C7-O8-H17 0° | 0.00 |
| 2 | C1-C2-N4-C5 179°; C2-N4-C5-C6 -122°; N4-C5-C6-C7 -115°; C6-C7-O8-H17 1° | 0.46 |
| 3 | C1-C2-N4-C5 -179°; C2-N4-C5-C6 -128°; N4-C5-C6-C7 -114°; C6-C7-O8-H17 1° | 0.56 |
| 4 | C1-C2-N4-C5 174°; C2-N4-C5-C6 -85°; N4-C5-C6-C7 -117°; C6-C7-O8-H17 1° | 1.18 |
| 5 | C1-C2-N4-C5 -179°; C2-N4-C5-C6 -149°; N4-C5-C6-C7 -116°; C6-C7-O8-H17 179° | 5.30 |